**Calculated bonds broken and formed (isolated molecules, 298.15 K, bond dissociation enthalpies in kJ/mol, from a machine-learned potential, ±1.9 kJ/mol)**

O=C(O)C#[N+][O-] + hydrogen, [H][H] → C#[N+][O-] + formic acid, O=CO
Broken: C-C in O=C(O)C#[N+][O-] 377.3, H-H in hydrogen, [H][H] 435.4
Formed: C-H in C#[N+][O-] 438.1, C-H in formic acid, O=CO 411.6
ΔH = 812.7 - 849.7 = -37.0 kJ/mol

CCc1cc(S)nnn1 + hydrogen bromide, Br → bromomethane, CBr + Cc1cc(S)nnn1
Broken: C-C in CCc1cc(S)nnn1 336.6, Br-H in hydrogen bromide, Br 364.7
Formed: C-Br in bromomethane, CBr 293.5, C-H in Cc1cc(S)nnn1 386.0
ΔH = 701.3 - 679.5 = 21.8 kJ/mol